**Bonds broken and formed, computed (gas phase, 298.15 K, bond dissociation enthalpies in kcal/mol, ±0.5 kcal/mol)**

CCCC(=O)OC(=O)CN + [H][H] → CCC(=O)OC(=O)CN + C; broken C-C in CCCC(=O)OC(=O)CN 89.9, H-H in [H][H] 104.1; formed C-H in CCC(=O)OC(=O)CN 101.5, C-H in C 104.7; ΔH 194.0 - 206.2 = -12.2 kcal/mol